**Computed proton affinities (isolated molecules, 298.15 K, from a machine-learned potential, ±1.8 kJ/mol)**

N#CCCP:

ion formed,atom,proton affinity (kJ/mol)
N#CCC[PH3+],P,827
[NH+]#CCCP,N,791

N#CCCPCCl:

ion formed,atom,proton affinity (kJ/mol)
N#CCC[PH2+]CCl,P,854
[NH+]#CCCPCCl,N,797

N#CCCPc1ccc(C#N)cc1:

ion formed,atom,proton affinity (kJ/mol)
N#CCC[PH2+]c1ccc(C#N)cc1,P,867
N#CCCPc1ccc(C#[NH+])cc1,N,830
N#Cc1ccc(PCCC#[NH+])cc1,N,798

N#CCP:

ion formed,atom,proton affinity (kJ/mol)
[NH+]#CCP,N,794
N#CC[PH3+],P,781